Electron affinities of radicals, calculated (isolated molecules, 298.15 K, machine-learned potential, ±2 kJ/mol)

radical	anion	electron affinity (kJ/mol)
C#CCC=C[CH]C=O	C#CCC=C[CH-]C=O	190
COC(=O)c1cccc(O[CH]C(=O)O)c1	COC(=O)c1cccc(O[CH-]C(=O)O)c1	195
[C]#CCC=CCC=O	[C-]#CCC=CCC=O	310
COC(=O)c1cccc(OCC([O])=O)c1	COC(=O)c1cccc(OCC(=O)[O-])c1	384